Geometry and vibrations of Cc1c(NC(=O)[C@]23CCCC[C@H]2OCS3)ccc2ccccc12, C19H21NO2S (calculated, gas phase, Å, at the energy minimum)

Frequencies (harmonic, cm-1): 24, 28, 40, 86, 92, 139, 153, 155, 171, 176, 201, 213, 222, 244, 281, 311, 342, 345, 365, 397, 415, 422, 427, 468, 477, 504, 514, 520, 538, 540, 582, 589, 590, 632, 656, 703, 736, 739, 753, 767, 781, 793, 812, 831, 869, 873, 878, 896, 915, 943, 956, 964, 966, 973, 976, 988, 997, 1041, 1047, 1059, 1079, 1084, 1094, 1102, 1115, 1145, 1162, 1163, 1175, 1184, 1198, 1228, 1231, 1237, 1244, 1254, 1293, 1294, 1302, 1319, 1345, 1355, 1367, 1374, 1384, 1394, 1406, 1412, 1419, 1426, 1460, 1484, 1488, 1492, 1497, 1504, 1507, 1513, 1521, 1536, 1558, 1629, 1644, 1671, 1733, 3025, 3039, 3042, 3043, 3044, 3048, 3084, 3085, 3088, 3096, 3104, 3112, 3129, 3136, 3174, 3176, 3186, 3193, 3202, 3213, 3558
Zero-point energy: 230.0 kcal/mol
Entropy at 298.15 K (vibrations below 60 cm^-1 counted as 60): 591.7 J/(mol K)
Rotational constants (GHz): 0.671, 0.118, 0.115

44
Cc1c(NC(=O)[C@]23CCCC[C@H]2OCS3)ccc2ccccc12
C 0.1712 1.2053 -1.9312
C 1.2363 1.5787 -0.9440
C 1.1340 1.2509 0.3910
N 0.0500 0.4780 0.8791
C -0.2338 -0.7732 0.4456
O 0.3765 -1.3397 -0.4437
C -1.4190 -1.5015 1.1134
C -0.8974 -2.8178 1.7056
C -1.9975 -3.8196 2.0244
C -2.8703 -4.0614 0.8001
C -3.5275 -2.7575 0.3626
C -2.4868 -1.7036 0.0221
O -3.0632 -0.4141 -0.1731
C -3.4683 0.1216 1.0582
S -2.3125 -0.5059 2.3511
C 2.0943 1.6780 1.3384
C 3.1719 2.4195 0.9475
C 3.3543 2.7402 -0.4196
C 4.4843 3.4743 -0.8534
C 4.6651 3.7696 -2.1795
C 3.7158 3.3378 -3.1283
C 2.6079 2.6300 -2.7337
C 2.3889 2.3117 -1.3686
H -0.0340 2.0365 -2.6044
H 0.4747 0.3427 -2.5251
H -0.7551 0.9443 -1.4255
H -0.4598 0.7972 1.6892
H -0.2972 -2.5996 2.5910
H -0.2235 -3.2418 0.9592
H -1.5399 -4.7513 2.3583
H -2.6171 -3.4502 2.8444
H -2.2555 -4.4586 -0.0129
H -3.6360 -4.8068 1.0150
H -4.1646 -2.3976 1.1731
H -4.1618 -2.9027 -0.5123
H -1.9840 -1.9525 -0.9120
H -4.4760 -0.1919 1.3330
H -3.4172 1.2043 0.9891
H 1.9618 1.3951 2.3741
H 3.9064 2.7490 1.6701
H 5.2079 3.7947 -0.1151
H 5.5333 4.3274 -2.5006
H 3.8646 3.5623 -4.1752
H 1.8986 2.2983 -3.4771